# Enthalpies of isomers (calculated, isolated molecules, 298.15 K)

## C8H9NO (±0.8 kJ/mol)

isomer	relative enthalpy (kJ/mol)
CC#C/C=C\[C@H](O)CC#N	0.0
CC#C/C=C/[C@H](O)CC#N	4.1

## C5H11NO3S (±0.8 kJ/mol)

isomer	relative enthalpy (kJ/mol)
COC[N@]1C[C@H]1S(C)(=O)=O	0.0
COC[N@]1C[C@@H]1S(C)(=O)=O	7.5

## C7H9N2P (±1.9 kJ/mol)

isomer	relative enthalpy (kJ/mol)
C#Cc1cc(P(C)C)[nH]n1	0.0
C#Cc1cc(P(C)C)n[nH]1	2.1

## C7H11F3 (±0.8 kJ/mol)

isomer	relative enthalpy (kJ/mol)
C/C(=C\C(F)(F)F)C(C)C	0.0
C/C(=C/C(F)(F)F)C(C)C	0.6

## C8H12ClNO2 (±0.9 kJ/mol)

isomer	relative enthalpy (kJ/mol)
O=C(CC1CCC1)O/N=C/CCl	0.0
O=C(CC1CCC1)O/N=C\CCl	2.0

## C10H13NO2 (±1 kJ/mol)

isomer	relative enthalpy (kJ/mol)
CC(=O)N[C@@H]1C=C[C@H]([C@H]2CO2)C=C1	0.0
CC(=O)N[C@@H]1C=C[C@@H]([C@H]2CO2)C=C1	1.7

## C12H22O2S2 (±1.1 kJ/mol)

isomer	relative enthalpy (kJ/mol)
CS(=O)(=O)[C@]12CCCCC[C@H]1CCSCC2	0.0
CS(=O)(=O)[C@]12CCCCC[C@@H]1CCSCC2	1.4

## C8H7F3N2O2 (±3 kJ/mol)

isomer	relative enthalpy (kJ/mol)
NCc1nccc(C(=O)O)c1C(F)(F)F	0.0
O=C(CN(O)C(F)(F)F)c1cccnc1	186.4
O=[N+]([O-])CNc1cccc(C(F)(F)F)c1	259.5